Relaxed molecules: calculated positions (Å); atoms in the order of the SMILES, hydrogens last

Cc1ccc(C[C@@H](C=O)C2CC2)cc1

C1: at (2.487, -2.206, -2.868)
C2: at (1.365, -1.659, -2.030)
C3: at (1.099, -2.171, -0.762)
C4: at (0.042, -1.686, 0.001)
C5: at (-0.781, -0.670, -0.480)
C6: at (-1.887, -0.092, 0.357)
C7: at (-1.486, 1.230, 1.011)
C8: at (-2.664, 1.906, 1.673)
O9: at (-3.787, 1.466, 1.697)
C10: at (-0.378, 1.093, 2.029)
C11: at (0.478, 2.288, 2.360)
C12: at (1.056, 1.137, 1.588)
C13: at (-0.518, -0.161, -1.751)
C14: at (0.539, -0.645, -2.512)
H15: at (2.880, -1.446, -3.540)
H16: at (2.143, -3.042, -3.479)
H17: at (3.303, -2.567, -2.245)
H18: at (1.727, -2.959, -0.364)
H19: at (-0.141, -2.096, 0.986)
H20: at (-2.182, -0.796, 1.137)
H21: at (-2.773, 0.079, -0.255)
H22: at (-1.132, 1.926, 0.238)
H23: at (-2.424, 2.861, 2.175)
H24: at (-0.606, 0.429, 2.853)
H25: at (0.282, 3.205, 1.820)
H26: at (0.787, 2.425, 3.385)
H27: at (1.757, 0.489, 2.092)
H28: at (1.241, 1.272, 0.533)
H29: at (-1.149, 0.623, -2.152)
H30: at (0.721, -0.234, -3.497)

C7 [C@@H]: H22, C8, C10 clockwise seen from C6

C=CC/C=C(/C)C#CC

C1: at (3.622, -1.059, -0.637)
C2: at (2.501, -0.410, -0.326)
C3: at (1.177, -1.074, -0.078)
C4: at (0.163, -0.660, -1.101)
C5: at (-0.951, 0.048, -0.852)
C6: at (-1.911, 0.440, -1.940)
C7: at (-1.292, 0.473, 0.473)
C8: at (-1.628, 0.861, 1.568)
C9: at (-2.019, 1.321, 2.897)
H10: at (3.641, -2.138, -0.718)
H11: at (4.548, -0.531, -0.815)
H12: at (2.511, 0.672, -0.258)
H13: at (0.810, -0.810, 0.915)
H14: at (1.312, -2.157, -0.107)
H15: at (0.368, -0.940, -2.128)
H16: at (-1.564, 0.083, -2.907)
H17: at (-2.900, 0.026, -1.746)
H18: at (-2.017, 1.524, -1.983)
H19: at (-1.267, 1.049, 3.636)
H20: at (-2.966, 0.876, 3.195)
H21: at (-2.134, 2.403, 2.911)

C4=C5 Z: C3 and C7 on the same side

O/C(=C/OC(F)(F)F)Cc1ccc(Cl)cc1

O1: at (2.115, -0.468, -1.116)
C2: at (1.158, -1.201, -0.478)
C3: at (0.752, -2.327, -1.059)
O4: at (-0.100, -3.193, -0.366)
C5: at (-1.307, -3.366, -0.932)
F6: at (-1.226, -3.806, -2.188)
F7: at (-2.021, -2.235, -0.962)
F8: at (-1.970, -4.253, -0.216)
C9: at (0.692, -0.695, 0.854)
C10: at (0.244, 0.743, 0.756)
C11: at (-0.968, 1.062, 0.140)
C12: at (-1.373, 2.381, 0.009)
C13: at (-0.553, 3.397, 0.490)
Cl14: at (-1.053, 5.044, 0.323)
C15: at (0.656, 3.108, 1.100)
C16: at (1.048, 1.778, 1.229)
H17: at (2.040, 0.447, -0.826)
H18: at (1.108, -2.669, -2.018)
H19: at (-0.115, -1.329, 1.214)
H20: at (1.519, -0.770, 1.563)
H21: at (-1.598, 0.268, -0.241)
H22: at (-2.313, 2.629, -0.463)
H23: at (1.279, 3.909, 1.471)
H24: at (1.986, 1.546, 1.718)

C2=C3 E: O1 and O4 on opposite sides

CC(=O)OCC(=O)/C=C(/O)c1ccc(C#N)cc1

C1: at (2.056, 3.375, 1.859)
C2: at (0.759, 2.893, 1.292)
O3: at (0.531, 2.679, 0.129)
O4: at (-0.159, 2.711, 2.266)
C5: at (-1.357, 2.111, 1.813)
C6: at (-1.117, 0.679, 1.352)
O7: at (-0.068, 0.120, 1.588)
C8: at (-2.243, 0.082, 0.625)
C9: at (-2.104, -0.898, -0.285)
O10: at (-3.229, -1.435, -0.821)
C11: at (-0.829, -1.436, -0.804)
C12: at (0.170, -0.577, -1.266)
C13: at (1.337, -1.096, -1.800)
C14: at (1.513, -2.479, -1.875)
C15: at (2.721, -3.016, -2.434)
N16: at (3.694, -3.448, -2.889)
C17: at (0.520, -3.343, -1.417)
C18: at (-0.651, -2.818, -0.888)
H19: at (2.706, 3.696, 1.053)
H20: at (2.519, 2.551, 2.400)
H21: at (1.883, 4.185, 2.563)
H22: at (-2.040, 2.114, 2.662)
H23: at (-1.795, 2.684, 0.996)
H24: at (-3.237, 0.471, 0.805)
H25: at (-2.987, -1.970, -1.582)
H26: at (0.038, 0.494, -1.196)
H27: at (2.113, -0.436, -2.159)
H28: at (0.669, -4.411, -1.471)
H29: at (-1.416, -3.484, -0.514)

C8=C9 E: C6 and O10 on opposite sides